Calculated reaction enthalpies from bond strengths (isolated molecules, 298.15 K, bond dissociation enthalpies in kcal/mol, from a machine-learned potential, ±0.5 kcal/mol)

OCC=CC1CO1 + water, O → OCC=C(O)C1CO1 + hydrogen, [H][H]: ΔH 13.2 kcal/mol
  broken: C-H in OCC=CC1CO1 108.4, O-H in water, O 118.6
  formed: C-O in OCC=C(O)C1CO1 109.7, H-H in hydrogen, [H][H] 104.1